Calculated conformers of Cc1nc(COc2cn[nH]n2)ccc1/C=C\c1ncn[nH]1 (isolated molecules, atoms numbered as in the SMILES, hydrogens last, machine-learned potential, ±0.1 kcal/mol):

| conformer | shape | energy above the lowest (kcal/mol) |
| --- | --- | --- |
| 1 | N3-C4-C5-O6 41°; C4-C5-O6-C7 59°; C5-O6-C7-C8 167°; C13-C14-C15-C16 77°; C15-C16-C17-N18 -179°; hydrogen bond N10-H···N20 2.05 Å | 0.00 |
| 2 | N3-C4-C5-O6 -178°; C4-C5-O6-C7 -178°; C5-O6-C7-C8 -180°; C13-C14-C15-C16 -58°; C15-C16-C17-N18 173° | 4.62 |
| 3 | N3-C4-C5-O6 -174°; C4-C5-O6-C7 -177°; C5-O6-C7-C8 -179°; C13-C14-C15-C16 111°; C15-C16-C17-N18 169° | 4.99 |
| 4 | N3-C4-C5-O6 -70°; C4-C5-O6-C7 -77°; C5-O6-C7-C8 175°; C13-C14-C15-C16 63°; C15-C16-C17-N18 -176° | 5.87 |